Calculated bond strengths (isolated molecules, 298.15 K, some bonds left out, machine-learned potential, ±2 kJ/mol)

**CN(CC#N)C(=O)CC=O**

{"bond": "C-N", "radicals_formed": "[CH3] (methyl radical) + N#CC[N]C(=O)CC=O", "bond_dissociation_enthalpy_kj_per_mol": 376.2}
{"bond": "C-N", "radicals_formed": "C[N]C(=O)CC=O + [CH2]C#N", "bond_dissociation_enthalpy_kj_per_mol": 336.1}
{"bond": "C-C", "radicals_formed": "[CH2]N(C)C(=O)CC=O + [C]#N", "bond_dissociation_enthalpy_kj_per_mol": 457.7}
{"bond": "C-N", "radicals_formed": "C[N]CC#N + O=[C]CC=O", "bond_dissociation_enthalpy_kj_per_mol": 384.2}
{"bond": "C-C", "radicals_formed": "CN([C]=O)CC#N + [CH2]C=O", "bond_dissociation_enthalpy_kj_per_mol": 327.8}
{"bond": "C-C", "radicals_formed": "[CH2]C(=O)N(C)CC#N + [CH]=O (formyl radical)", "bond_dissociation_enthalpy_kj_per_mol": 330.2}
{"bond": "C-H", "radicals_formed": "[CH2]N(CC#N)C(=O)CC=O + [H] (hydrogen atom)", "bond_dissociation_enthalpy_kj_per_mol": 396.0}
{"bond": "C-H", "radicals_formed": "CN([CH]C#N)C(=O)CC=O + [H] (hydrogen atom)", "bond_dissociation_enthalpy_kj_per_mol": 355.2}
{"bond": "C-H", "radicals_formed": "CN(CC#N)C(=O)[CH]C=O + [H] (hydrogen atom)", "bond_dissociation_enthalpy_kj_per_mol": 384.1}
{"bond": "C-H", "radicals_formed": "CN(CC#N)C(=O)C[C]=O + [H] (hydrogen atom)", "bond_dissociation_enthalpy_kj_per_mol": 375.2}

**C=CC1CCC(=O)C(CC)C1**

{"bond": "C-C", "radicals_formed": "[CH]=C (vinyl radical) + CCC1C[CH]CCC1=O", "bond_dissociation_enthalpy_kj_per_mol": 417.7}
{"bond": "C-C", "radicals_formed": "C=CC1C[CH]C(=O)CC1 + [CH2]C (ethyl radical)", "bond_dissociation_enthalpy_kj_per_mol": 336.1}
{"bond": "C-C", "radicals_formed": "[CH2]C1CC(C=C)CCC1=O + [CH3] (methyl radical)", "bond_dissociation_enthalpy_kj_per_mol": 380.3}
{"bond": "C-H", "radicals_formed": "[CH]=CC1CCC(=O)C(CC)C1 + [H] (hydrogen atom)", "bond_dissociation_enthalpy_kj_per_mol": 464.8}
{"bond": "C-H", "radicals_formed": "C=[C]C1CCC(=O)C(CC)C1 + [H] (hydrogen atom)", "bond_dissociation_enthalpy_kj_per_mol": 453.1}
{"bond": "C-H", "radicals_formed": "C=C[C]1CCC(=O)C(CC)C1 + [H] (hydrogen atom)", "bond_dissociation_enthalpy_kj_per_mol": 351.0}
{"bond": "C-H", "radicals_formed": "C=CC1[CH]CC(=O)C(CC)C1 + [H] (hydrogen atom)", "bond_dissociation_enthalpy_kj_per_mol": 414.7}
{"bond": "C-H", "radicals_formed": "C=CC1C[CH]C(=O)C(CC)C1 + [H] (hydrogen atom)", "bond_dissociation_enthalpy_kj_per_mol": 385.3}
{"bond": "C-H", "radicals_formed": "C=CC1CCC(=O)[C](CC)C1 + [H] (hydrogen atom)", "bond_dissociation_enthalpy_kj_per_mol": 368.4}
{"bond": "C-H", "radicals_formed": "C=CC1CCC(=O)C([CH]C)C1 + [H] (hydrogen atom)", "bond_dissociation_enthalpy_kj_per_mol": 415.1}
{"bond": "C-H", "radicals_formed": "[CH2]CC1CC(C=C)CCC1=O + [H] (hydrogen atom)", "bond_dissociation_enthalpy_kj_per_mol": 423.6}
{"bond": "C-H", "radicals_formed": "C=CC1[CH]C(CC)C(=O)CC1 + [H] (hydrogen atom)", "bond_dissociation_enthalpy_kj_per_mol": 415.1}

**Cc1cc(Cl)cc(COC2(C)SCC2(Cl)C(N)=O)c1Cl**

{"bond": "C-C", "radicals_formed": "[CH3] (methyl radical) + CC1(OCc2cc(Cl)c[c]c2Cl)SCC1(Cl)C(N)=O", "bond_dissociation_enthalpy_kj_per_mol": 443.3}
{"bond": "C-Cl", "radicals_formed": "Cc1c[c]cc(COC2(C)SCC2(Cl)C(N)=O)c1Cl + [Cl] (chlorine atom)", "bond_dissociation_enthalpy_kj_per_mol": 406.1}
{"bond": "C-C", "radicals_formed": "Cc1cc(Cl)c[c]c1Cl + [CH2]OC1(C)SCC1(Cl)C(N)=O", "bond_dissociation_enthalpy_kj_per_mol": 430.9}
{"bond": "C-O", "radicals_formed": "Cc1cc(Cl)cc(C[O])c1Cl + C[C]1SCC1(Cl)C(N)=O", "bond_dissociation_enthalpy_kj_per_mol": 328.1}
{"bond": "C-C", "radicals_formed": "Cc1cc(Cl)cc(CO[C]2SCC2(Cl)C(N)=O)c1Cl + [CH3] (methyl radical)", "bond_dissociation_enthalpy_kj_per_mol": 341.4}
{"bond": "C-Cl", "radicals_formed": "Cc1cc(Cl)cc(COC2(C)SC[C]2C(N)=O)c1Cl + [Cl] (chlorine atom)", "bond_dissociation_enthalpy_kj_per_mol": 317.9}
{"bond": "C-C", "radicals_formed": "Cc1cc(Cl)cc(COC2(C)SC[C]2Cl)c1Cl + N[C]=O", "bond_dissociation_enthalpy_kj_per_mol": 329.3}
{"bond": "C-N", "radicals_formed": "Cc1cc(Cl)cc(COC2(C)SCC2(Cl)[C]=O)c1Cl + [NH2] (amino radical)", "bond_dissociation_enthalpy_kj_per_mol": 421.1}
{"bond": "C-Cl", "radicals_formed": "Cc1[c]c(COC2(C)SCC2(Cl)C(N)=O)cc(Cl)c1 + [Cl] (chlorine atom)", "bond_dissociation_enthalpy_kj_per_mol": 408.2}
{"bond": "C-H", "radicals_formed": "[CH2]c1cc(Cl)cc(COC2(C)SCC2(Cl)C(N)=O)c1Cl + [H] (hydrogen atom)", "bond_dissociation_enthalpy_kj_per_mol": 379.9}
{"bond": "C-H", "radicals_formed": "Cc1[c]c(Cl)cc(COC2(C)SCC2(Cl)C(N)=O)c1Cl + [H] (hydrogen atom)", "bond_dissociation_enthalpy_kj_per_mol": 479.4}
{"bond": "C-H", "radicals_formed": "Cc1cc(Cl)[c]c(COC2(C)SCC2(Cl)C(N)=O)c1Cl + [H] (hydrogen atom)", "bond_dissociation_enthalpy_kj_per_mol": 479.1}
{"bond": "C-H", "radicals_formed": "Cc1cc(Cl)cc([CH]OC2(C)SCC2(Cl)C(N)=O)c1Cl + [H] (hydrogen atom)", "bond_dissociation_enthalpy_kj_per_mol": 355.1}
{"bond": "C-H", "radicals_formed": "[CH2]C1(OCc2cc(Cl)cc(C)c2Cl)SCC1(Cl)C(N)=O + [H] (hydrogen atom)", "bond_dissociation_enthalpy_kj_per_mol": 422.0}
{"bond": "C-H", "radicals_formed": "Cc1cc(Cl)cc(COC2(C)S[CH]C2(Cl)C(N)=O)c1Cl + [H] (hydrogen atom)", "bond_dissociation_enthalpy_kj_per_mol": 392.7}
{"bond": "N-H", "radicals_formed": "Cc1cc(Cl)cc(COC2(C)SCC2(Cl)C([NH])=O)c1Cl + [H] (hydrogen atom)", "bond_dissociation_enthalpy_kj_per_mol": 473.1}

**NCCCc1ccc(N)cc1**

{"bond": "C-N", "radicals_formed": "[NH2] (amino radical) + [CH2]CCc1ccc(N)cc1", "bond_dissociation_enthalpy_kj_per_mol": 359.7}
{"bond": "C-C", "radicals_formed": "[CH2]N + [CH2]Cc1ccc(N)cc1", "bond_dissociation_enthalpy_kj_per_mol": 346.5}
{"bond": "C-C", "radicals_formed": "[CH2]CN + [CH2]c1ccc(N)cc1", "bond_dissociation_enthalpy_kj_per_mol": 321.2}
{"bond": "C-C", "radicals_formed": "[CH2]CCN + Nc1cc[c]cc1", "bond_dissociation_enthalpy_kj_per_mol": 433.8}
{"bond": "C-N", "radicals_formed": "NCCCc1cc[c]cc1 + [NH2] (amino radical)", "bond_dissociation_enthalpy_kj_per_mol": 433.3}
{"bond": "N-H", "radicals_formed": "[NH]CCCc1ccc(N)cc1 + [H] (hydrogen atom)", "bond_dissociation_enthalpy_kj_per_mol": 415.3}
{"bond": "C-H", "radicals_formed": "N[CH]CCc1ccc(N)cc1 + [H] (hydrogen atom)", "bond_dissociation_enthalpy_kj_per_mol": 383.7}
{"bond": "C-H", "radicals_formed": "NC[CH]Cc1ccc(N)cc1 + [H] (hydrogen atom)", "bond_dissociation_enthalpy_kj_per_mol": 416.0}
{"bond": "C-H", "radicals_formed": "NCC[CH]c1ccc(N)cc1 + [H] (hydrogen atom)", "bond_dissociation_enthalpy_kj_per_mol": 362.8}
{"bond": "C-H", "radicals_formed": "NCCCc1[c]cc(N)cc1 + [H] (hydrogen atom)", "bond_dissociation_enthalpy_kj_per_mol": 469.1}
{"bond": "C-H", "radicals_formed": "NCCCc1c[c]c(N)cc1 + [H] (hydrogen atom)", "bond_dissociation_enthalpy_kj_per_mol": 472.1}
{"bond": "N-H", "radicals_formed": "[NH]c1ccc(CCCN)cc1 + [H] (hydrogen atom)", "bond_dissociation_enthalpy_kj_per_mol": 374.4}

**CNc1cn[nH]c1C**

{"bond": "C-N", "radicals_formed": "[CH3] (methyl radical) + Cc1[nH]ncc1[NH]", "bond_dissociation_enthalpy_kj_per_mol": 277.8}
{"bond": "C-N", "radicals_formed": "C[NH] + Cc1[c]cn[nH]1", "bond_dissociation_enthalpy_kj_per_mol": 429.0}
{"bond": "C-C", "radicals_formed": "CNc1[c][nH]nc1 + [CH3] (methyl radical)", "bond_dissociation_enthalpy_kj_per_mol": 437.3}
{"bond": "C-H", "radicals_formed": "[CH2]Nc1cn[nH]c1C + [H] (hydrogen atom)", "bond_dissociation_enthalpy_kj_per_mol": 385.9}
{"bond": "N-H", "radicals_formed": "C[N]c1cn[nH]c1C + [H] (hydrogen atom)", "bond_dissociation_enthalpy_kj_per_mol": 344.4}
{"bond": "C-H", "radicals_formed": "CNc1[c]n[nH]c1C + [H] (hydrogen atom)", "bond_dissociation_enthalpy_kj_per_mol": 487.6}
{"bond": "N-H", "radicals_formed": "CNC1=C(C)[N]N=C1 + [H] (hydrogen atom)", "bond_dissociation_enthalpy_kj_per_mol": 370.2}
{"bond": "C-H", "radicals_formed": "[CH2]c1[nH]ncc1NC + [H] (hydrogen atom)", "bond_dissociation_enthalpy_kj_per_mol": 360.2}